## Calculated conformers (isolated molecules, atoms numbered as in the SMILES, hydrogens last, machine-learned potential, ±0.4 kJ/mol)

### N#Cc1cccc(/C=C\CN)c1

conformer: shape | ΔE (kJ/mol)
- 1: C6-C7-C8-C9 36°; C8-C9-C10-N11 -92°; C9-C10-N11-H20 -168° | 0.0
- 2: C6-C7-C8-C9 -145°; C8-C9-C10-N11 143°; C9-C10-N11-H20 -68° | 0.6
- 3: C6-C7-C8-C9 137°; C8-C9-C10-N11 117°; C9-C10-N11-H20 177° | 3.0
- 4: C6-C7-C8-C9 41°; C8-C9-C10-N11 -109°; C9-C10-N11-H20 -66° | 4.0

### N#Cc1cccc(/C=C\CO)c1

- 1: C6-C7-C8-C9 -34°; C8-C9-C10-O11 88°; C9-C10-O11-H20 56° | 0.0
- 2: C6-C7-C8-C9 -40°; C8-C9-C10-O11 -138°; C9-C10-O11-H20 62° | 0.8
- 3: C6-C7-C8-C9 -147°; C8-C9-C10-O11 -87°; C9-C10-O11-H20 -55° | 1.0
- 4: C6-C7-C8-C9 37°; C8-C9-C10-O11 -95°; C9-C10-O11-H20 -166° | 1.7
- 5: C6-C7-C8-C9 42°; C8-C9-C10-O11 -110°; C9-C10-O11-H20 43° | 4.3